## Conformers (calculated, isolated molecules, atoms numbered as in the SMILES, hydrogens last, machine-learned potential, ±0.4 kJ/mol)

### C=C(C)C[C@H](C)OC(=O)CCC#N

conformer: shape, relative energy (kJ/mol)
- 1: C1-C2-C4-C5 -104°; C2-C4-C5-C6 177°; C4-C5-O7-C8 -98°; C5-O7-C8-O9 -8°; O7-C8-C10-C11 -164°, 0.0
- 2: C1-C2-C4-C5 -106°; C2-C4-C5-C6 -180°; C4-C5-O7-C8 -99°; C5-O7-C8-O9 -6°; O7-C8-C10-C11 -179°, 0.0
- 3: C1-C2-C4-C5 116°; C2-C4-C5-C6 -66°; C4-C5-O7-C8 -82°; C5-O7-C8-O9 -1°; O7-C8-C10-C11 -155°, 5.7
- 4: C1-C2-C4-C5 7°; C2-C4-C5-C6 -173°; C4-C5-O7-C8 -147°; C5-O7-C8-O9 0°; O7-C8-C10-C11 178°, 5.7

### C=C(C)C[C@H](C)OC(=O)CCCO

- 1: C1-C2-C4-C5 8°; C2-C4-C5-C6 -173°; C4-C5-O7-C8 -147°; C5-O7-C8-O9 1°; O7-C8-C10-C11 169°; hydrogen bond O13-H···O9 2.15 Å, 0.0
- 2: C1-C2-C4-C5 -124°; C2-C4-C5-C6 179°; C4-C5-O7-C8 -147°; C5-O7-C8-O9 -2°; O7-C8-C10-C11 -44°, 0.5
- 3: C1-C2-C4-C5 116°; C2-C4-C5-C6 -65°; C4-C5-O7-C8 -82°; C5-O7-C8-O9 -1°; O7-C8-C10-C11 169°, 2.2
- 4: C1-C2-C4-C5 -112°; C2-C4-C5-C6 53°; C4-C5-O7-C8 -77°; C5-O7-C8-O9 -2°; O7-C8-C10-C11 -155°, 4.5
- 5: C1-C2-C4-C5 -123°; C2-C4-C5-C6 179°; C4-C5-O7-C8 -149°; C5-O7-C8-O9 0°; O7-C8-C10-C11 179°, 4.8